# Computed conformers (isolated molecules, atoms numbered as in the SMILES, hydrogens last, ±0.004 eV)

## O=C1OC[C@H](c2cccs2)[C@H]1c1ccccc1

conformer	shape	ΔE (eV)
1	C4-C5-C6-C7 130°; C5-C11-C12-C13 84°	0.000
2	C4-C5-C6-C7 -46°; C5-C11-C12-C13 85°	0.028
3	C4-C5-C6-C7 -37°; C5-C11-C12-C13 -85°	0.072

## O=C1OC[C@H](c2cccs2)[C@@H]1c1ccccc1

conformer	shape	ΔE (eV)
1	C4-C5-C6-C7 -30°; C5-C11-C12-C13 89°	0.000
2	C4-C5-C6-C7 -38°; C5-C11-C12-C13 -87°	0.012
3	C4-C5-C6-C7 -157°; C5-C11-C12-C13 129°	0.142
4	C4-C5-C6-C7 -156°; C5-C11-C12-C13 156°	0.144

## O=Cc1nnon1

conformer	shape	ΔE (eV)
1	O1-C2-C3-N4 0°	0.000
2	O1-C2-C3-N4 178°	0.038